**Deprotonation enthalpies (calculated, gas phase, 298.15 K, ±0.5 kcal/mol)**

**CSc1cccc2ccc(CN)cc12**

ion formed,atom,deprotonation enthalpy (kcal/mol)
CSc1cccc2ccc(C[NH-])cc12,N,384.4

**CCC(N)C(=O)OCO**

ion formed,atom,deprotonation enthalpy (kcal/mol)
CC[C-](N)C(=O)OCO,C,362.0
CCC([NH-])C(=O)OCO,N,381.2

**C=CC(=O)OCC=O**

ion formed,atom,deprotonation enthalpy (kcal/mol)
C=CC(=O)O[CH-]C=O,C,354.3

**O=CC1C(=O)NC(=O)C1C1CC1**

ion formed,atom,deprotonation enthalpy (kcal/mol)
O=C[C-]1C(=O)NC(=O)C1C1CC1,C,327.3
O=CC1C(=O)[N-]C(=O)C1C1CC1,N,334.3
O=CC1C(=O)NC(=O)[C-]1C1CC1,C,352.5

**CCOC(=CC12CCCCC1CCO2)c1cc(C(N)=O)ccn1**

ion formed,atom,deprotonation enthalpy (kcal/mol)
CCOC(=CC12CCCCC1CCO2)c1cc(C([NH-])=O)ccn1,N,350.6

**CC(C)(C)c1ccc2ccc(CN)cc2n1**

ion formed,atom,deprotonation enthalpy (kcal/mol)
CC(C)(C)c1ccc2ccc(C[NH-])cc2n1,N,384.8

**NCC1(C(=O)O)CCC1**

ion formed,atom,deprotonation enthalpy (kcal/mol)
NCC1(C(=O)[O-])CCC1,O,341.1

**O=S(=O)(NCC(F)(F)F)c1cccc(O)c1**

ion formed,atom,deprotonation enthalpy (kcal/mol)
O=S(=O)(NCC(F)(F)F)c1cccc([O-])c1,O,330.6
O=S(=O)([N-]CC(F)(F)F)c1cccc(O)c1,N,331.6

**CC1CCC(=O)C(CN)C1**

ion formed,atom,deprotonation enthalpy (kcal/mol)
CC1CCC(=O)[C-](CN)C1,C,363.1
CC1C[CH-]C(=O)C(CN)C1,C,365.9
CC1CCC(=O)C(C[NH-])C1,N,389.9